## Isomers (computed, isolated molecules, 298.15 K)

### C6H11NO3 (±0.8 kJ/mol)

isomer	ΔH relative to the lowest isomer listed (kJ/mol)
NC[C@H]1C[C@H](CO)OC1=O	0.0
NC[C@H]1C[C@@H](CO)OC1=O	1.8

### C17H30N2S (±4 kJ/mol)

isomer	ΔH relative to the lowest isomer listed (kJ/mol)
C=C[C@H]1CS[C@H](CCC[C@@H]2CN[C@H]3CNCC[C@@H]3C2)C1	0.0
C(=N\[C@H]1CC[C@H]2CCNC[C@H]2SC1)/C1CCCCCC1	7.8